Geometry and vibrations of CC(=O)[C@H]1OCCC[C@H]1[Si](C)(C)C, C10H20O2Si, calculated (isolated molecules, Å, at the energy minimum):

Frequencies (harmonic, cm-1): 46, 68, 96, 101, 110, 140, 144, 156, 169, 178, 185, 202, 210, 226, 272, 285, 332, 337, 418, 435, 492, 529, 570, 630, 650, 681, 696, 701, 738, 766, 773, 798, 854, 860, 866, 881, 893, 924, 961, 972, 1001, 1030, 1064, 1112, 1129, 1135, 1193, 1215, 1233, 1266, 1283, 1284, 1292, 1307, 1341, 1343, 1364, 1380, 1387, 1400, 1416, 1457, 1462, 1466, 1466, 1469, 1475, 1480, 1482, 1483, 1495, 1512, 1770, 2972, 2990, 3021, 3026, 3028, 3028, 3030, 3035, 3054, 3071, 3087, 3100, 3101, 3102, 3107, 3108, 3124, 3127, 3144, 3165
Zero-point energy: 747 kJ/mol
Entropy at 298.15 K (vibrations below 60 cm^-1 counted as 60): 532.9 J/(mol K)
Rotational constants (GHz): 0.989, 0.562, 0.453

33
CC(=O)[C@H]1OCCC[C@H]1[Si](C)(C)C
C 2.082 -1.746 2.082
C 1.437 -0.836 1.071
O 2.036 0.084 0.558
C -0.001 -1.172 0.671
O -0.729 -1.599 1.819
C -1.010 -0.528 2.712
C -1.824 0.566 2.050
C -1.084 1.086 0.823
C -0.727 -0.081 -0.108
Si 0.041 0.486 -1.750
C 1.150 -0.837 -2.469
C -1.414 0.727 -2.908
C 0.929 2.122 -1.620
H 1.623 -1.606 3.059
H 1.919 -2.787 1.807
H 3.144 -1.526 2.137
H 0.080 -2.070 0.050
H -1.539 -0.977 3.549
H -0.071 -0.101 3.093
H -2.003 1.365 2.772
H -2.793 0.158 1.755
H -1.692 1.822 0.293
H -0.169 1.597 1.134
H -1.673 -0.549 -0.410
H 2.062 -0.961 -1.887
H 0.637 -1.800 -2.520
H 1.436 -0.570 -3.488
H -1.092 1.123 -3.872
H -1.937 -0.213 -3.092
H -2.137 1.430 -2.490
H 1.262 2.437 -2.611
H 0.264 2.898 -1.238
H 1.796 2.057 -0.966